Vibrations, computed (gas phase, harmonic)

NC[C@@H]1CCN[C@@H]1C#C[C@H]1Sc2ncncc2N1C(=O)O, C13H15N5O2S:

Vibrational wavenumbers, cm⁻¹: 30, 52, 68, 76, 89, 97, 122, 147, 159, 193, 200, 211, 227, 241, 294, 322, 351, 376, 394, 411, 431, 434, 465, 491, 503, 529, 554, 583, 634, 660, 672, 713, 736, 766, 778, 783, 810, 824, 837, 863, 878, 891, 937, 949, 975, 989, 990, 1008, 1015, 1033, 1075, 1119, 1123, 1129, 1136, 1136, 1148, 1168, 1211, 1218, 1221, 1240, 1246, 1266, 1269, 1299, 1317, 1319, 1336, 1340, 1362, 1365, 1371, 1395, 1441, 1444, 1447, 1469, 1501, 1525, 1532, 1536, 1596, 1603, 1645, 1774, 2284, 2990, 3022, 3034, 3060, 3078, 3082, 3092, 3092, 3116, 3137, 3202, 3246, 3487, 3547, 3574
Zero-point energy: 749 kJ/mol
Entropy at 298.15 K (vibrations below 60 cm^-1 counted as 60): 574.8 J/(mol K)
Rotational constants (GHz): 0.551, 0.194, 0.166

NC[C@@H]1CCN[C@H]1C#C[C@H]1Sc2ncncc2N1C(=O)O, C13H15N5O2S:

Vibrational wavenumbers, cm⁻¹: 23, 30, 52, 69, 94, 101, 114, 154, 170, 189, 201, 213, 252, 271, 295, 307, 329, 355, 378, 392, 415, 432, 454, 479, 494, 524, 563, 596, 605, 644, 660, 700, 734, 766, 778, 780, 798, 821, 841, 843, 889, 894, 933, 935, 958, 980, 988, 1006, 1021, 1042, 1059, 1088, 1117, 1126, 1134, 1146, 1150, 1183, 1204, 1218, 1234, 1239, 1249, 1260, 1276, 1301, 1317, 1326, 1328, 1343, 1356, 1363, 1371, 1390, 1436, 1442, 1466, 1474, 1493, 1500, 1511, 1514, 1597, 1602, 1657, 1785, 2295, 2989, 2996, 3045, 3056, 3064, 3090, 3106, 3128, 3131, 3189, 3202, 3242, 3477, 3500, 3561
Zero-point energy: 747 kJ/mol
Entropy at 298.15 K (vibrations below 60 cm^-1 counted as 60): 577.1 J/(mol K)
Rotational constants (GHz): 0.466, 0.192, 0.182

COCC(C)(C)c1cc(CNc2ccccc2C#N)nc(N)n1, C17H21N5O:

Vibrational wavenumbers, cm⁻¹: 11, 24, 29, 35, 76, 96, 109, 122, 138, 155, 171, 176, 191, 210, 225, 233, 248, 261, 272, 306, 312, 321, 337, 345, 396, 407, 412, 421, 441, 460, 488, 503, 519, 537, 562, 576, 591, 599, 612, 625, 692, 722, 741, 753, 762, 814, 832, 846, 848, 864, 939, 947, 961, 965, 993, 995, 997, 1008, 1030, 1039, 1053, 1066, 1088, 1111, 1156, 1157, 1184, 1184, 1196, 1202, 1207, 1230, 1238, 1251, 1267, 1290, 1298, 1309, 1330, 1347, 1375, 1389, 1393, 1402, 1430, 1470, 1479, 1480, 1487, 1488, 1492, 1497, 1498, 1502, 1508, 1511, 1521, 1532, 1562, 1605, 1629, 1633, 1644, 1657, 2262, 2965, 2989, 3001, 3032, 3039, 3046, 3058, 3104, 3105, 3118, 3137, 3137, 3142, 3189, 3197, 3210, 3219, 3249, 3608, 3619, 3738
Zero-point energy: 956 kJ/mol
Entropy at 298.15 K (vibrations below 60 cm^-1 counted as 60): 644.5 J/(mol K)
Rotational constants (GHz): 0.360, 0.206, 0.167

C#CO[C@@H]1CCC[C@@]1(CN)NC(C)=O, C10H16N2O2:

Vibrational wavenumbers, cm⁻¹: 40, 50, 69, 97, 101, 131, 145, 174, 203, 257, 289, 308, 333, 344, 372, 412, 418, 434, 520, 531, 545, 588, 596, 618, 633, 658, 725, 797, 838, 867, 885, 911, 926, 945, 986, 994, 1029, 1034, 1051, 1061, 1096, 1100, 1118, 1148, 1168, 1211, 1238, 1251, 1293, 1305, 1322, 1337, 1345, 1361, 1363, 1390, 1405, 1429, 1479, 1481, 1493, 1494, 1507, 1511, 1541, 1656, 1733, 2221, 3039, 3047, 3056, 3066, 3072, 3090, 3110, 3112, 3127, 3132, 3136, 3156, 3479, 3519, 3565, 3605
Zero-point energy: 671 kJ/mol
Entropy at 298.15 K (vibrations below 60 cm^-1 counted as 60): 505.1 J/(mol K)
Rotational constants (GHz): 0.894, 0.514, 0.493

C#CO[C@@H]1CCC[C@]1(CN)NC(C)=O, C10H16N2O2:

Vibrational wavenumbers, cm⁻¹: 38, 56, 66, 75, 88, 99, 124, 149, 197, 209, 236, 277, 314, 332, 359, 377, 407, 420, 476, 522, 527, 560, 594, 620, 649, 688, 754, 770, 819, 862, 875, 901, 927, 935, 980, 1004, 1016, 1051, 1060, 1068, 1084, 1106, 1124, 1146, 1194, 1216, 1248, 1261, 1270, 1293, 1303, 1330, 1345, 1357, 1374, 1392, 1404, 1430, 1478, 1490, 1494, 1496, 1513, 1522, 1541, 1652, 1747, 2221, 3042, 3052, 3056, 3066, 3075, 3093, 3106, 3120, 3123, 3132, 3134, 3160, 3478, 3509, 3594, 3641
Zero-point energy: 669 kJ/mol
Entropy at 298.15 K (vibrations below 60 cm^-1 counted as 60): 519.8 J/(mol K)
Rotational constants (GHz): 0.820, 0.664, 0.437